# Calculated electron affinities of radicals (isolated molecules, 298.15 K, machine-learned potential, ±0.019 eV)

radical: anion, electron affinity (eV)
- [NH]C=C(O)C1CC1: [NH-]C=C(O)C1CC1, 0.849
- NC=C([O])C1CC1: NC=C([O-])C1CC1, 1.110